# Computed conformers (gas phase, atoms numbered as in the SMILES, hydrogens last, from a machine-learned potential, ±0.1 kcal/mol)

## OCc1[nH]ncc1/N=C/c1cccc2nnccc12

conformer	shape	relative energy (kcal/mol)
1	H20-O1-C2-C3 68°; O1-C2-C3-N4 37°; C6-C7-N8-C9 17°; N8-C9-C10-C11 -179°	0.00
2	H20-O1-C2-C3 -175°; O1-C2-C3-N4 4°; C6-C7-N8-C9 5°; N8-C9-C10-C11 -179°	0.25
3	H20-O1-C2-C3 42°; O1-C2-C3-N4 149°; C6-C7-N8-C9 21°; N8-C9-C10-C11 -159°; hydrogen bond O1-H···N8 2.06 Å	0.51

## OCc1[nH]ncc1/N=C\c1cccc2nnccc12

conformer	shape	relative energy (kcal/mol)
1	H20-O1-C2-C3 -50°; O1-C2-C3-N4 -145°; C6-C7-N8-C9 20°; N8-C9-C10-C11 -120°; hydrogen bond O1-H···N8 2.11 Å	0.00
2	H20-O1-C2-C3 177°; O1-C2-C3-N4 -10°; C6-C7-N8-C9 -17°; N8-C9-C10-C11 119°	0.67
3	H20-O1-C2-C3 -69°; O1-C2-C3-N4 -64°; C6-C7-N8-C9 130°; N8-C9-C10-C11 126°	0.89
4	H20-O1-C2-C3 64°; O1-C2-C3-N4 72°; C6-C7-N8-C9 -20°; N8-C9-C10-C11 121°	1.08

## OCc1[nH]ncc1S[C@@H](Cl)C[P@@](CCl)c1ncnc(O)n1

conformer	shape	relative energy (kcal/mol)
1	H22-O1-C2-C3 -72°; O1-C2-C3-N4 -44°; C6-C7-S8-C9 77°; C7-S8-C9-Cl10 -69°; S8-C9-C11-P12 66°; hydrogen bond O1-H···N16 1.96 Å	0.00
2	H22-O1-C2-C3 -55°; O1-C2-C3-N4 -56°; C6-C7-S8-C9 95°; C7-S8-C9-Cl10 -50°; S8-C9-C11-P12 -169°; hydrogen bond O1-H···N16 2.02 Å	0.39
3	H22-O1-C2-C3 170°; O1-C2-C3-N4 -23°; C6-C7-S8-C9 -95°; C7-S8-C9-Cl10 -72°; S8-C9-C11-P12 51°	1.39
4	H22-O1-C2-C3 72°; O1-C2-C3-N4 94°; C6-C7-S8-C9 -90°; C7-S8-C9-Cl10 76°; S8-C9-C11-P12 167°; hydrogen bond O1-H···N16 2.14 Å	2.40
5	H22-O1-C2-C3 -71°; O1-C2-C3-N4 -34°; C6-C7-S8-C9 -97°; C7-S8-C9-Cl10 70°; S8-C9-C11-P12 173°	3.47

## OCc1[nH]ncc1S[C@@H](Cl)C[P@](CCl)c1ncnc(O)n1

conformer	shape	relative energy (kcal/mol)
1	H22-O1-C2-C3 62°; O1-C2-C3-N4 123°; C6-C7-S8-C9 95°; C7-S8-C9-Cl10 168°; S8-C9-C11-P12 163°; hydrogen bond O20-H···N5 1.93 Å	0.00
2	H22-O1-C2-C3 -69°; O1-C2-C3-N4 -47°; C6-C7-S8-C9 -65°; C7-S8-C9-Cl10 141°; S8-C9-C11-P12 61°; hydrogen bond O20-H···N5 1.93 Å	0.73
3	H22-O1-C2-C3 -170°; O1-C2-C3-N4 20°; C6-C7-S8-C9 87°; C7-S8-C9-Cl10 68°; S8-C9-C11-P12 -175°	1.16
4	H22-O1-C2-C3 59°; O1-C2-C3-N4 42°; C6-C7-S8-C9 -63°; C7-S8-C9-Cl10 142°; S8-C9-C11-P12 49°; hydrogen bond O1-H···N21 2.13 Å	1.66
5	H22-O1-C2-C3 51°; O1-C2-C3-N4 -97°; C6-C7-S8-C9 109°; C7-S8-C9-Cl10 148°; S8-C9-C11-P12 46°	2.34

## OCc1c(Br)cc(Cl)c2nc(F)ccc12

conformer	shape	relative energy (kcal/mol)
1	H16-O1-C2-C3 -65°; O1-C2-C3-C4 110°	0.00
2	H16-O1-C2-C3 -168°; O1-C2-C3-C4 112°	1.31

## OCc1c(/C=C/n2ncnn2)cnc2nscc12

conformer	shape	relative energy (kcal/mol)
1	H19-O1-C2-C3 55°; O1-C2-C3-C4 82°; C3-C4-C5-C6 -33°; C5-C6-N7-N8 -2°	0.00
2	H19-O1-C2-C3 -62°; O1-C2-C3-C4 132°; C3-C4-C5-C6 154°; C5-C6-N7-N8 -1°	0.08
3	H19-O1-C2-C3 174°; O1-C2-C3-C4 91°; C3-C4-C5-C6 -35°; C5-C6-N7-N8 0°	0.39
4	H19-O1-C2-C3 -63°; O1-C2-C3-C4 133°; C3-C4-C5-C6 152°; C5-C6-N7-N8 179°	0.65
5	H19-O1-C2-C3 175°; O1-C2-C3-C4 -135°; C3-C4-C5-C6 -151°; C5-C6-N7-N8 0°	1.03